Reaction thermochemistry (calculated, isolated molecules, 298.15 K, ±4 kJ/mol)

| reaction | type | heat of reaction (kJ/mol) | ΔG (kJ/mol) |
| --- | --- | --- | --- |
| NCc1cc(S(=O)(=O)c2nncs2)oc1O + ClCl = NCc1c(O)oc(S(=O)(=O)c2nncs2)c1Cl + Cl | chlorination of the aromatic ring | -103.4 | -100.5 |
| NCc1cc(S(=O)(=O)c2nncs2)oc1O + ClCl = NCc1cc(S(=O)(=O)c2nnc(Cl)s2)oc1O + Cl | chlorination of the aromatic ring | -105.0 | -102.3 |
| NCc1cc(S(=O)(=O)c2nncs2)oc1O + ClCl = NC(Cl)c1cc(S(=O)(=O)c2nncs2)oc1O + Cl | chlorination of a saturated carbon | -133.6 | -130.3 |
| NCc1cc(S(=O)(=O)c2nncs2)oc1O + C = CN + Cc1cc(S(=O)(=O)c2nncs2)oc1O | exchange of groups with methane | 40.0 | 24.7 |